Calculated addition of methanol to the carbonyl group with CO by substituent (isolated molecules, 298.15 K, from a machine-learned potential, ±0.03 eV)

substituent: molecule | product | reaction enthalpy (eV)
4-fluorophenyl: CC(=O)OCC(=O)Cc1ccc(F)cc1 | COC(O)(COC(C)=O)Cc1ccc(F)cc1 | -0.437
methylthio: CSCC(=O)COC(C)=O | COC(O)(COC(C)=O)CSC | -0.464
methoxycarbonyl: COC(=O)CC(=O)COC(C)=O | COC(=O)CC(O)(COC(C)=O)OC | -0.578
vinyl: C=CCC(=O)COC(C)=O | C=CCC(O)(COC(C)=O)OC | -0.454
chloro: CC(=O)OCC(=O)CCl | COC(O)(CCl)COC(C)=O | -0.518